Computed reaction thermochemistry (gas phase, 298.15 K, ±0.7 kcal/mol):

| reaction | heat of reaction (kcal/mol) | ΔG (kcal/mol) |
| --- | --- | --- |
| COC(C)O[N+](=O)[O-] + O (water) = COC(C)O + O[N+](=O)[O-] (nitric acid) | 2.1 | 0.9 |
| COC(C)O[N+](=O)[O-] + C (methane) = CC (ethane) + COCO[N+](=O)[O-] | 7.4 | 6.3 |
| COC(C)O[N+](=O)[O-] + ClCl (chlorine) = CC(OCCl)O[N+](=O)[O-] + Cl (hydrogen chloride) | -31.2 | -30.3 |
| COC(C)O[N+](=O)[O-] + ClCl (chlorine) = COC(C)(Cl)O[N+](=O)[O-] + Cl (hydrogen chloride) | -27.4 | -26.9 |
| C#Cc1ccc(C(F)(F)F)cn1 + O[N+](=O)[O-] (nitric acid) = C#Cc1cc([N+](=O)[O-])c(C(F)(F)F)cn1 + O (water) | -19.8 | -18.1 |
| C#Cc1ccc(C(F)(F)F)cn1 + C (methane) = C#Cc1ccc(C)cn1 + FC(F)F (fluoroform) | 3.3 | 1.0 |
| C#Cc1ccc(C(F)(F)F)cn1 + ClCl (chlorine) = C#Cc1cc(Cl)c(C(F)(F)F)cn1 + Cl (hydrogen chloride) | -26.0 | -25.3 |
| C#Cc1ccc(C(F)(F)F)cn1 + [H][H] (hydrogen) = C=Cc1ccc(C(F)(F)F)cn1 | -44.7 | -35.8 |
| C#Cc1ccc(C(F)(F)F)cn1 + O[N+](=O)[O-] (nitric acid) = C#Cc1ncc(C(F)(F)F)cc1[N+](=O)[O-] + O (water) | -21.7 | -20.3 |
| C#Cc1ccc(C(F)(F)F)cn1 + ClCl (chlorine) = C#Cc1ncc(C(F)(F)F)cc1Cl + Cl (hydrogen chloride) | -26.7 | -26.0 |
| O=C(O)N(F)Br + O (water) = FNBr + O=C(O)O | -8.0 | -8.7 |
| O=C(O)N(F)Br + CN (methylamine) = CNC(=O)N(F)Br + O (water) | -12.8 | -12.3 |
| O=C(O)N(F)Br + CO (methanol) = COC(=O)N(F)Br + O (water) | -5.7 | -4.7 |
| Cc1cccc(C(=O)OCCO)c1 + ClCl (chlorine) = Cc1cccc(C(=O)OCCO)c1Cl + Cl (hydrogen chloride) | -24.6 | -23.8 |
| Cc1cccc(C(=O)OCCO)c1 + O[N+](=O)[O-] (nitric acid) = Cc1ccc([N+](=O)[O-])c(C(=O)OCCO)c1 + O (water) | -26.2 | -24.1 |
| Cc1cccc(C(=O)OCCO)c1 = Cc1cccc(C(=O)OCC=O)c1 + [H][H] (hydrogen) | 20.4 | 11.3 |
| Cc1cccc(C(=O)OCCO)c1 + C (methane) = Cc1cccc(C)c1 + O=COCCO | 10.7 | 7.6 |
| Cc1cccc(C(=O)OCCO)c1 + C (methane) = CCO (ethanol) + COC(=O)c1cccc(C)c1 | 5.8 | 2.9 |
| Cc1cccc(C(=O)OCCO)c1 = C=COC(=O)c1cccc(C)c1 + O (water) | 9.1 | -2.6 |
| Cc1cccc(C(=O)OCCO)c1 + O[N+](=O)[O-] (nitric acid) = Cc1cc(C(=O)OCCO)cc([N+](=O)[O-])c1 + O (water) | -29.6 | -28.1 |
| Cc1cccc(C(=O)OCCO)c1 + ClCl (chlorine) = Cc1cccc(C(=O)OCC(O)Cl)c1 + Cl (hydrogen chloride) | -33.2 | -31.9 |
| C[Si](C)(C)CC(=O)C(=O)O + ClCl (chlorine) = C[Si](C)(C)C(Cl)C(=O)C(=O)O + Cl (hydrogen chloride) | -23.6 | -23.0 |
| C[Si](C)(C)CC(=O)C(=O)O = C[Si](C)(C)CC=O + O=C=O (carbon dioxide) | -4.3 | -15.7 |
| C[Si](C)(C)CC(=O)C(=O)O + CN (methylamine) = CNC(=O)C(=O)C[Si](C)(C)C + O (water) | -10.7 | -10.2 |
| C[Si](C)(C)CC(=O)C(=O)O + [H][H] (hydrogen) = C[Si](C)(C)CC(O)C(=O)O | -14.8 | -6.4 |
| C[Si](C)(C)CC(=O)C(=O)O + C (methane) = CC(=O)C(=O)O (pyruvic acid) + C[Si](C)(C)C | 5.2 | 3.7 |
| C[Si](C)(C)CC(=O)C(=O)O + CN (methylamine) = CN=C(C[Si](C)(C)C)C(=O)O + O (water) | -5.0 | -3.5 |
| C[Si](C)(C)CC(=O)C(=O)O + CO (methanol) = COC(O)(C[Si](C)(C)C)C(=O)O | -6.4 | 6.5 |
| C[Si](C)(C)CC(=O)C(=O)O + ClCl (chlorine) = C[Si](C)(CCl)CC(=O)C(=O)O + Cl (hydrogen chloride) | -24.8 | -24.3 |
| NCC1CC(C=O)CCC1S + C#N (hydrogen cyanide) = N#CC(O)C1CCC(S)C(CN)C1 | -14.2 | -2.9 |
| NCC1CC(C=O)CCC1S + O (water) = NCC1CC(C(O)O)CCC1S | -6.6 | 5.3 |
| NCC1CC(C=O)CCC1S + C (methane) = C=O (formaldehyde) + CC1CCC(S)C(CN)C1 | 12.5 | 11.5 |
| NCC1CC(C=O)CCC1S + NO (hydroxylamine) = NCC1CC(C=NO)CCC1S + O (water) | -11.9 | -10.6 |
| NCC1CC(C=O)CCC1S + ClCl (chlorine) = NCC1CC(C=O)C(Cl)CC1S + Cl (hydrogen chloride) | -30.4 | -29.4 |
| NCC1CC(C=O)CCC1S + C (methane) = CC1CC(C=O)CCC1S + CN (methylamine) | 4.6 | 2.5 |
| NCC1CC(C=O)CCC1S + CN (methylamine) = CN=CC1CCC(S)C(CN)C1 + O (water) | -5.1 | -3.6 |
| NCC1CC(C=O)CCC1S + CO (methanol) = COC(O)C1CCC(S)C(CN)C1 | -12.1 | 0.8 |
| CS(=O)(=O)C1CC(O)CCC1=O + CN (methylamine) = CN=C1CCC(O)CC1S(C)(=O)=O + O (water) | 1.2 | 1.8 |
| CS(=O)(=O)C1CC(O)CCC1=O + [H][H] (hydrogen) = CS(=O)(=O)C1CC(O)CCC1O | -17.7 | -8.8 |
| CS(=O)(=O)C1CC(O)CCC1=O = CS(=O)(=O)C1CC(=O)CCC1=O + [H][H] (hydrogen) | 18.1 | 8.3 |
| CS(=O)(=O)C1CC(O)CCC1=O + NO (hydroxylamine) = CS(=O)(=O)C1CC(O)CCC1=NO + O (water) | -12.3 | -10.6 |
| CS(=O)(=O)C1CC(O)CCC1=O + ClCl (chlorine) = CS(=O)(=O)C1CC(O)C(Cl)CC1=O + Cl (hydrogen chloride) | -30.3 | -30.0 |
| CS(=O)(=O)C1CC(O)CCC1=O + O (water) = CS(=O)(=O)C1CC(O)CCC1(O)O | -10.9 | 1.1 |
| CS(=O)(=O)C1CC(O)CCC1=O = CS(=O)(=O)C1CC=CCC1=O + O (water) | 12.1 | -0.3 |
| CS(=O)(=O)C1CC(O)CCC1=O = CS(=O)(=O)C1C=CCCC1=O + O (water) | 10.4 | -1.8 |
| CSC1CN(CO)CCO1 + ClCl (chlorine) = CSC1CN(CO)CC(Cl)O1 + Cl (hydrogen chloride) | -32.4 | -31.9 |
| CSC1CN(CO)CCO1 + ClCl (chlorine) = CSC1CN(C(O)Cl)CCO1 + Cl (hydrogen chloride) | -36.5 | -35.9 |
| CSC1CN(CO)CCO1 = CSC1CN(C=O)CCO1 + [H][H] (hydrogen) | 1.6 | -7.1 |
| CSC1CN(CO)CCO1 + OO (hydrogen peroxide) = CS(=O)C1CN(CO)CCO1 + O (water) | -49.7 | -48.1 |